Geometry (calculated, isolated molecules, Å, at the energy minimum)

OB(O)NC(=S)NCCl, C2H6BClN2O2S

15
OB(O)NC(=S)NCCl C2H6BClN2O2S
O -0.442 -0.087 -2.833
B -1.086 0.124 -1.650
O -2.400 0.390 -1.586
N -0.201 0.027 -0.490
C -0.504 0.195 0.818
S -1.994 0.643 1.418
N 0.512 -0.039 1.698
C 1.800 -0.518 1.375
Cl 2.880 0.731 0.626
H -1.038 0.001 -3.578
H -2.675 0.547 -0.663
H 0.777 -0.075 -0.715
H 0.314 0.239 2.644
H 2.300 -0.845 2.278
H 1.756 -1.332 0.658

Rotational constants (GHz): 1.460, 0.751, 0.524

OB(O)NC(=S)NOc1ccccc1, C7H9BN2O3S

23
OB(O)NC(=S)NOc1ccccc1 C7H9BN2O3S
O 0.453 3.647 1.021
B 1.101 3.183 -0.083
O 1.611 4.006 -1.015
N 1.176 1.725 -0.147
C 1.757 0.961 -1.088
S 2.609 1.477 -2.422
N 1.564 -0.392 -0.950
O 1.198 -0.851 0.318
C -0.089 -1.386 0.351
C -0.960 -1.368 -0.726
C -2.230 -1.918 -0.559
C -2.615 -2.469 0.655
C -1.720 -2.471 1.723
C -0.451 -1.930 1.576
H 0.420 4.605 1.031
H 2.054 3.502 -1.722
H 0.765 1.210 0.618
H 2.287 -0.968 -1.355
H -0.658 -0.938 -1.668
H -2.918 -1.911 -1.392
H -3.601 -2.892 0.772
H -2.009 -2.897 2.673
H 0.259 -1.925 2.391

Rotational constants (GHz): 1.070, 0.321, 0.280

OCCNC(=S)NC(F)F, C4H8F2N2OS

18
OCCNC(=S)NC(F)F C4H8F2N2OS
O -1.039 -0.845 -1.466
C -1.961 -0.911 -0.384
C -1.173 -0.781 0.902
N -0.658 0.556 1.151
C 0.585 1.005 0.843
S 1.233 2.319 1.626
N 1.216 0.286 -0.129
C 2.493 0.637 -0.607
F 3.144 -0.495 -0.966
F 2.402 1.383 -1.738
H -1.507 -0.670 -2.283
H -2.695 -0.107 -0.449
H -2.481 -1.872 -0.391
H -0.350 -1.497 0.894
H -1.825 -1.039 1.735
H -1.075 1.086 1.896
H 0.634 -0.241 -0.772
H 3.055 1.186 0.139

Rotational constants (GHz): 1.227, 0.847, 0.572